## Bond dissociation enthalpies (computed, gas phase, 298.15 K, from a machine-learned potential, ±0.02 eV)

### C#CCC(F)Cc1ccc(C)cc1

bond: radicals formed, bond dissociation enthalpy (eV)
C-C: C#CC[CH]F + [CH2]c1ccc(C)cc1, 3.529
C-C: C#C[CH2] + Cc1ccc(C[CH]F)cc1, 3.533
C-H: C#CCC(F)Cc1ccc([CH2])cc1 + hydrogen atom ([H]), 3.876
C-H: C#C[CH]C(F)Cc1ccc(C)cc1 + hydrogen atom ([H]), 3.949
C-H: C#CCC(F)[CH]c1ccc(C)cc1 + hydrogen atom ([H]), 3.963
C-H: C#CC[C](F)Cc1ccc(C)cc1 + hydrogen atom ([H]), 4.304
C-C: C#CCC(F)Cc1cc[c]cc1 + methyl radical ([CH3]), 4.479
C-C: C#CCC([CH2])F + Cc1cc[c]cc1, 4.547
C-H: C#CCC(F)Cc1c[c]c(C)cc1 + hydrogen atom ([H]), 4.873
C-H: C#CCC(F)Cc1[c]cc(C)cc1 + hydrogen atom ([H]), 4.884
C-F: C#CC[CH]Cc1ccc(C)cc1 + fluorine atom ([F]), 5.019
C-C: [C]#C + [CH2]C(F)Cc1ccc(C)cc1, 5.483
C-H: [C]#CCC(F)Cc1ccc(C)cc1 + hydrogen atom ([H]), 5.783

### C#CCC(F)Cc1cccs1

C-C: C#CC[CH]F + [CH2]c1cccs1, 3.415
C-C: C#C[CH2] + F[CH]Cc1cccs1, 3.541
C-H: C#CCC(F)[CH]c1cccs1 + hydrogen atom ([H]), 3.834
C-H: C#C[CH]C(F)Cc1cccs1 + hydrogen atom ([H]), 3.961
C-H: C#CC[C](F)Cc1cccs1 + hydrogen atom ([H]), 4.320
C-C: C#CCC([CH2])F + [c]1cccs1, 4.749
C-H: C#CCC(F)Cc1c[c]cs1 + hydrogen atom ([H]), 5.005
C-F: C#CC[CH]Cc1cccs1 + fluorine atom ([F]), 5.013
C-H: C#CCC(F)Cc1[c]ccs1 + hydrogen atom ([H]), 5.016
C-H: C#CCC(F)Cc1cc[c]s1 + hydrogen atom ([H]), 5.096
C-C: [C]#C + [CH2]C(F)Cc1cccs1, 5.481
C-H: [C]#CCC(F)Cc1cccs1 + hydrogen atom ([H]), 5.797

### C#CCCC(F)Br

C-Br: C#CCC[CH]F + bromine atom ([Br]), 3.079
C-C: C#C[CH2] + [CH2]C(F)Br, 3.394
C-H: C#C[CH]CC(F)Br + hydrogen atom ([H]), 3.895
C-C: C#CC[CH2] + F[CH]Br, 4.072
C-H: C#CCC[C](F)Br + hydrogen atom ([H]), 4.293
C-H: C#CC[CH]C(F)Br + hydrogen atom ([H]), 4.296
C-F: C#CCC[CH]Br + fluorine atom ([F]), 4.855
C-C: [C]#C + [CH2]CC(F)Br, 5.439
C-H: [C]#CCCC(F)Br + hydrogen atom ([H]), 5.789